Distorted molecules, computed forces (eV/Å, ±0.009) and positions (Å). Atoms in the order of the SMILES, hydrogens last

N[C@H](CO)C(=O)NCF

Energy above the relaxed shape: 3.378 eV

18
forces, positions
N -0.105 -4.096 -3.009 -0.234 1.809 -0.124
C 2.069 3.950 7.718 -0.500 0.691 0.660
C -2.113 -9.729 -2.496 0.550 0.805 1.960
O 2.275 -0.807 -1.071 1.831 0.665 1.507
C 0.035 -5.167 1.497 -0.275 -0.557 0.102
O 0.368 1.868 -0.115 0.010 -1.645 0.650
N 0.115 -5.825 -7.935 -0.761 -0.512 -1.081
C 0.165 2.327 -1.377 -0.495 -1.732 -2.072
F -2.291 0.383 1.857 0.838 -1.702 -2.764
H -2.378 4.905 1.500 -0.684 2.557 0.136
H 2.120 0.569 -0.320 0.683 1.890 -0.408
H 0.151 -0.098 -0.622 -1.483 0.738 1.157
H 0.280 2.610 -1.139 0.302 -0.180 2.639
H -0.735 5.531 3.032 0.426 1.628 2.432
H -0.831 1.598 0.601 2.049 -0.277 1.258
H -0.168 2.510 -0.550 -0.734 0.274 -1.634
H -0.043 -0.503 0.005 -0.510 -2.607 -1.461
H 1.087 -0.022 2.422 -1.197 -1.689 -3.015

CS(=O)(=O)CC(=N)OCB(O)O

Energy above the relaxed shape: 0.440 eV

22
forces, positions
C 1.336 -0.642 -0.255 0.411 0.587 2.315
S -2.750 1.303 2.599 0.926 1.948 1.301
O 0.139 -0.416 -0.398 0.714 3.154 2.067
O 2.190 -0.690 -1.279 2.196 1.695 0.778
C 0.886 -0.700 -0.976 -0.293 1.981 0.019
C -2.649 3.149 2.475 -0.273 0.649 -0.777
N 0.931 -2.188 -1.627 0.678 0.209 -1.409
O 1.558 -0.553 -0.990 -1.496 0.066 -0.618
C 2.120 0.806 -1.844 -1.513 -1.202 -1.329
B -0.722 0.278 0.238 -0.249 -2.139 -0.975
O -0.010 0.010 -0.555 0.339 -2.996 -1.840
O -0.093 0.366 0.542 0.089 -2.255 0.329
H -0.567 0.250 0.040 -0.544 0.758 2.764
H -0.383 0.070 -0.525 1.177 0.503 3.112
H -0.087 0.252 0.369 0.421 -0.319 1.687
H -0.174 -0.231 -0.092 0.046 2.833 -0.582
H -0.400 -0.012 0.231 -1.248 2.200 0.452
H 0.448 0.478 0.165 1.513 0.752 -1.372
H -1.931 -1.050 0.416 -2.411 -1.620 -1.042
H -0.237 -0.084 1.542 -1.503 -1.011 -2.463
H 0.110 -0.133 -0.156 0.085 -2.801 -2.742
H 0.282 -0.263 0.083 0.829 -2.845 0.437

CC(=O)NC[C@H](O)[C@H](O)c1ccc(F)cc1

Energy above the relaxed shape: 8.349 eV

30
forces, positions
C 0.981 5.960 4.030 -2.664 2.180 -2.449
C 2.360 -1.592 1.500 -1.516 1.662 -1.625
O -2.373 -1.594 -4.368 -0.980 2.133 -0.530
N 0.504 0.294 2.541 -1.079 0.452 -2.211
C -1.986 2.905 -2.165 0.002 -0.432 -1.523
C -3.081 -0.765 -3.145 -0.465 -1.547 -0.622
O 8.917 -5.610 -3.507 -1.913 -2.159 -0.982
C 2.214 6.944 6.723 -0.730 -1.239 0.679
O -0.143 -1.929 -0.445 -1.683 -0.190 0.981
C -6.690 8.622 -4.679 0.642 -0.872 1.579
C 1.469 -12.498 -1.531 1.633 -1.551 1.817
C 5.979 -4.330 2.017 2.842 -1.275 2.159
C 1.663 10.839 1.471 3.206 -0.082 2.397
F -0.797 -0.958 -0.226 4.483 0.247 2.819
C -2.046 -10.129 -2.228 2.319 1.137 2.206
C -0.656 9.399 3.227 1.053 0.456 1.613
H 0.294 -0.712 -1.792 -3.457 2.342 -1.639
H -0.535 -2.683 0.406 -2.394 3.350 -2.676
H -0.868 -1.341 -1.521 -2.804 1.738 -3.366
H 0.265 0.381 0.611 -1.632 0.012 -2.948
H -0.177 -0.950 1.001 0.687 0.374 -1.205
H 0.967 -1.180 -0.957 0.431 -0.801 -2.403
H 0.227 -1.421 -0.693 0.299 -2.279 -0.593
H -5.448 6.178 2.698 -2.493 -1.587 -0.741
H -2.186 -4.521 1.848 -0.924 -1.880 1.399
H 0.655 0.885 -0.556 -1.416 0.652 0.640
H 0.258 0.499 0.912 1.499 -2.625 1.470
H -1.155 0.602 -0.601 3.636 -2.041 2.391
H 0.314 1.774 0.195 2.426 2.114 2.514
H 1.072 -3.073 -0.766 0.319 1.449 1.606

NCC[C@H](Cl)c1ccccc1

Energy above the relaxed shape: 8.897 eV

23
forces, positions
N -0.918 0.881 1.330 -1.236 -2.456 0.163
C 2.577 -6.262 2.766 -1.881 -0.759 -0.301
C -16.019 2.740 -4.552 -1.480 -0.260 1.116
C 6.385 -6.246 11.514 -0.266 0.086 1.323
Cl -0.464 -0.060 -0.340 -0.080 0.970 2.999
C 4.061 0.626 -5.774 0.678 0.506 0.524
C 2.158 4.192 -2.935 1.617 -0.398 -0.101
C -3.828 -0.041 2.596 2.474 0.212 -1.167
C 5.658 -5.558 -4.862 2.204 1.627 -1.572
C -4.618 -3.403 6.372 1.296 2.366 -1.060
C 2.921 7.083 -3.531 0.386 1.730 0.123
H -0.002 -1.432 -2.865 -1.496 -2.922 -0.639
H 0.501 1.768 -0.199 -1.866 -3.035 0.796
H -0.371 1.000 0.036 -1.129 -0.748 -1.088
H -0.054 1.227 0.348 -2.872 -1.115 -0.581
H 2.718 -1.147 -0.713 -2.363 -0.426 1.876
H 0.228 1.263 0.354 -2.040 0.682 0.861
H 0.332 1.019 0.151 0.111 -0.945 1.683
H -0.058 -0.649 0.165 1.729 -1.403 0.221
H 0.584 0.126 -0.175 3.069 -0.465 -1.743
H -1.680 -0.274 3.305 2.830 1.905 -2.632
H -1.055 5.060 -1.286 1.276 3.291 -1.359
H 0.942 -1.912 -1.703 -0.226 2.491 0.783

OCCCO[SiH3]

Energy above the relaxed shape: 0.948 eV

16
forces, positions
O -1.982 -3.816 -0.988 1.475 -1.668 -0.703
C 1.477 0.531 3.539 0.037 -2.011 -0.676
C 1.856 -1.657 0.388 -0.671 -1.271 0.523
C -3.208 2.407 -0.178 -0.734 0.179 0.326
O 2.030 2.896 -0.652 0.499 0.770 0.177
Si -0.825 -3.920 1.342 0.714 2.558 0.058
H 0.046 3.069 0.664 1.526 -0.780 -0.506
H -0.658 0.466 -2.645 -0.513 -1.670 -1.474
H 0.290 0.309 -0.281 -0.067 -3.091 -0.528
H -0.426 -0.264 -0.101 -0.028 -1.431 1.406
H 0.028 0.000 -0.055 -1.665 -1.678 0.706
H 0.984 -0.200 0.347 -1.451 0.409 -0.530
H 0.243 -0.791 -0.200 -1.259 0.711 1.167
H 0.318 0.127 -0.302 0.137 3.091 1.324
H 0.453 0.215 0.089 2.131 2.707 -0.158
H -0.624 0.627 -0.970 -0.061 2.930 -1.062

C#CCCC(=O)OO[N+](=O)[O-]

Energy above the relaxed shape: 0.409 eV

16
forces, positions
C 0.223 -0.072 0.530 -2.814 0.988 -2.696
C -0.224 0.306 -0.614 -2.138 1.016 -1.688
C -1.083 0.119 -0.346 -1.225 1.071 -0.531
C 1.101 -0.852 2.988 -0.109 0.092 -0.757
C -1.211 -0.615 -4.015 0.815 0.060 0.532
O -0.144 1.479 2.840 0.649 0.687 1.489
O 0.990 -0.175 0.516 1.828 -0.816 0.289
O -0.736 -0.298 -0.507 2.760 -0.779 1.382
N -3.566 -0.447 -3.934 2.210 -1.674 2.479
O 1.142 0.672 0.360 1.150 -2.213 2.248
O 2.774 -0.184 3.708 2.957 -1.695 3.330
H 0.185 0.025 0.236 -3.448 0.939 -3.556
H -0.050 0.111 0.022 -0.822 2.074 -0.423
H 0.634 -0.040 -0.376 -1.825 0.858 0.376
H 0.368 0.398 -1.010 0.524 0.271 -1.584
H -0.401 -0.427 -0.401 -0.457 -0.925 -0.803